**Conformers, calculated (isolated molecules, atoms numbered as in the SMILES, hydrogens last, from a machine-learned potential, ±0.4 kJ/mol)**

**Sc1cccc(COc2ccccc2)c1**

conformer	shape	relative energy (kJ/mol)
1	H16-S1-C2-C3 -176°; C5-C6-C7-O8 158°; C6-C7-O8-C9 -74°; C7-O8-C9-C10 3°	0.00
2	H16-S1-C2-C3 -2°; C5-C6-C7-O8 -157°; C6-C7-O8-C9 74°; C7-O8-C9-C10 178°	0.87
3	H16-S1-C2-C3 1°; C5-C6-C7-O8 -27°; C6-C7-O8-C9 -74°; C7-O8-C9-C10 1°	0.97
4	H16-S1-C2-C3 177°; C5-C6-C7-O8 -121°; C6-C7-O8-C9 -179°; C7-O8-C9-C10 -179°	3.49

**[SiH3]Cc1cccc(CCl)c1**

conformer	shape	relative energy (kJ/mol)
1	Si1-C2-C3-C4 -89°; C6-C7-C8-Cl9 -93°	0.00
2	Si1-C2-C3-C4 89°; C6-C7-C8-Cl9 -89°	0.24

**c1cc(C[C@H]2CO2)cc(-c2ccncc2)c1**

conformer	shape	relative energy (kJ/mol)
1	C2-C3-C4-C5 -111°; C3-C4-C5-C6 -145°; C8-C9-C10-C11 143°	0.00
2	C2-C3-C4-C5 86°; C3-C4-C5-C6 94°; C8-C9-C10-C11 -38°	2.42
3	C2-C3-C4-C5 -87°; C3-C4-C5-C6 94°; C8-C9-C10-C11 -142°	2.64
4	C2-C3-C4-C5 87°; C3-C4-C5-C6 95°; C8-C9-C10-C11 -142°	2.65

**c1cc(Cc2ccco2)cc(-c2ccncc2)c1**

conformer	shape	relative energy (kJ/mol)
1	C2-C3-C4-C5 -96°; C3-C4-C5-C6 2°; C10-C11-C12-C13 -37°	0.00
2	C2-C3-C4-C5 -85°; C3-C4-C5-C6 -2°; C10-C11-C12-C13 -143°	0.43
3	C2-C3-C4-C5 -150°; C3-C4-C5-C6 -110°; C10-C11-C12-C13 144°	0.48
4	C2-C3-C4-C5 -158°; C3-C4-C5-C6 -110°; C10-C11-C12-C13 144°	0.60
5	C2-C3-C4-C5 -127°; C3-C4-C5-C6 -109°; C10-C11-C12-C13 144°	0.87

**c1cc(Cc2cccs2)cc(C2CCC2)c1**

conformer	shape	relative energy (kJ/mol)
1	C2-C3-C4-C5 -104°; C3-C4-C5-C6 12°; C10-C11-C12-C13 -52°	0.00
2	C2-C3-C4-C5 122°; C3-C4-C5-C6 121°; C10-C11-C12-C13 27°	0.13
3	C2-C3-C4-C5 48°; C3-C4-C5-C6 -119°; C10-C11-C12-C13 -53°	0.32
4	C2-C3-C4-C5 -105°; C3-C4-C5-C6 -126°; C10-C11-C12-C13 -26°	0.79
5	C2-C3-C4-C5 76°; C3-C4-C5-C6 -124°; C10-C11-C12-C13 146°	0.82

**c1cc(Cc2ccncc2)cc(C2CCC2)c1**

conformer	shape	relative energy (kJ/mol)
1	C2-C3-C4-C5 -133°; C3-C4-C5-C6 -120°; C11-C12-C13-C14 -55°	0.00
2	C2-C3-C4-C5 -117°; C3-C4-C5-C6 55°; C11-C12-C13-C14 -55°	0.12
3	C2-C3-C4-C5 111°; C3-C4-C5-C6 135°; C11-C12-C13-C14 54°	0.13
4	C2-C3-C4-C5 100°; C3-C4-C5-C6 161°; C11-C12-C13-C14 55°	0.25
5	C2-C3-C4-C5 120°; C3-C4-C5-C6 -54°; C11-C12-C13-C14 41°	0.61